Reaction thermochemistry (calculated, isolated molecules, 298.15 K, from a machine-learned potential, ±0.04 eV):

{"reaction": "CC(=O)Nc1ccnc(CO)c1 + chlorine, ClCl → CC(=O)Nc1cc(CO)ncc1Cl + hydrogen chloride, Cl", "reaction_enthalpy_ev": -1.271, "delta_g_ev": -1.246, "log10_k": 21.1}
{"reaction": "Nc1ccc(C=C(C=O)C2CC2)cc1 + 1,3-butadiene, C=CC=C → Nc1ccc(C2CC=CCC2(C=O)C2CC2)cc1", "reaction_enthalpy_ev": -1.421, "delta_g_ev": -0.758, "log10_k": 12.8}
{"reaction": "C#CC1CC(=O)N(C(F)(F)F)C1 + methane, C → acetylene, C#C + CC1CC(=O)N(C(F)(F)F)C1", "reaction_enthalpy_ev": 0.213, "delta_g_ev": 0.216, "log10_k": -3.7}
{"reaction": "CC(=O)Nc1ccc2ccc(N(C)C)nc2c1 + chlorine, ClCl → CC(=O)Nc1ccc2c(Cl)cc(N(C)C)nc2c1 + hydrogen chloride, Cl", "reaction_enthalpy_ev": -1.289, "delta_g_ev": -1.266, "log10_k": 21.4}